Bonds broken and formed, computed (isolated molecules, 298.15 K, bond dissociation enthalpies in kJ/mol, from a machine-learned potential, ±2 kJ/mol)

C#Cc1cocc1OC(C)=O + hydrogen bromide (Br) → bromoacetylene (C#CBr) + CC(=O)Oc1ccoc1; broken C-C in C#Cc1cocc1OC(C)=O 617.2, Br-H in hydrogen bromide (Br) 364.7; formed C-Br in bromoacetylene (C#CBr) 398.6, C-H in CC(=O)Oc1ccoc1 507.0; ΔH 981.9 - 905.6 = 76.3 kJ/mol